**Deprotonation enthalpies, calculated (gas phase, 298.15 K, machine-learned potential, ±0.5 kcal/mol)**

CC(C)C1C=CC=CC1=O:

| ion formed | atom | deprotonation enthalpy (kcal/mol) |
| --- | --- | --- |
| CC(C)[c-]1ccccc1=O | C | 328.1 |

Nc1cccnc1Cl:

| ion formed | atom | deprotonation enthalpy (kcal/mol) |
| --- | --- | --- |
| [NH-]c1cccnc1Cl | N | 355.0 |

NC(=O)c1cccc(OCC2CC2)c1:

| ion formed | atom | deprotonation enthalpy (kcal/mol) |
| --- | --- | --- |
| [NH-]C(=O)c1cccc(OCC2CC2)c1 | N | 355.5 |

C#CCCC(F)C1CO1:

| ion formed | atom | deprotonation enthalpy (kcal/mol) |
| --- | --- | --- |
| [C-]#CCCC(F)C1CO1 | C | 372.4 |

CC(=O)c1nncs1:

| ion formed | atom | deprotonation enthalpy (kcal/mol) |
| --- | --- | --- |
| [CH2-]C(=O)c1nncs1 | C | 351.0 |

O=C(O)CNS(=O)(=O)c1cccc(O)c1:

| ion formed | atom | deprotonation enthalpy (kcal/mol) |
| --- | --- | --- |
| O=C([O-])CNS(=O)(=O)c1cccc(O)c1 | O | 319.6 |
| O=C(O)C[N-]S(=O)(=O)c1cccc(O)c1 | N | 326.4 |
| O=C(O)CNS(=O)(=O)c1cccc([O-])c1 | O | 330.1 |
| O=C(O)[CH-]NS(=O)(=O)c1cccc(O)c1 | C | 347.1 |